**Geometry and vibrations of CP(C)N(C(=O)O)[Si](C)(C)C, C6H16NO2PSi (calculated, gas phase, Å, at the energy minimum)**

27
C6H16NO2PSi
C 2.9516 -0.0537 0.6524
P 1.7024 -0.0392 -0.6834
C 2.0540 -1.6472 -1.4805
N 0.2079 -0.3471 0.1758
C 0.1068 -1.4207 1.0233
O 0.9558 -2.2436 1.2779
O -1.1248 -1.4869 1.5977
Si -1.1823 0.7566 -0.0704
C -2.6164 -0.1847 -0.7918
C -1.6320 1.5756 1.5389
C -0.6761 2.0745 -1.2805
H 2.7633 0.7817 1.3260
H 3.9237 0.1088 0.1847
H 2.9624 -0.9858 1.2105
H 2.1403 -2.4617 -0.7666
H 1.2688 -1.8674 -2.2029
H 2.9900 -1.5356 -2.0297
H -1.0971 -2.2640 2.1667
H -2.3198 -0.6918 -1.7112
H -3.0085 -0.9279 -0.1013
H -3.4208 0.5093 -1.0431
H -2.4013 2.3303 1.3639
H -2.0112 0.8631 2.2679
H -0.7663 2.0809 1.9695
H -1.5339 2.7368 -1.4229
H 0.1595 2.6728 -0.9206
H -0.3961 1.6668 -2.2506

Harmonic vibrations (cm^-1): 23, 46, 90, 117, 136, 148, 163, 171, 188, 189, 209, 210, 222, 224, 247, 251, 262, 323, 355, 426, 456, 540, 640, 670, 686, 697, 699, 701, 722, 778, 779, 804, 833, 864, 871, 872, 880, 910, 959, 971, 1074, 1195, 1289, 1291, 1301, 1309, 1322, 1377, 1452, 1453, 1455, 1461, 1466, 1469, 1470, 1478, 1480, 1489, 1775, 3027, 3031, 3032, 3037, 3037, 3106, 3106, 3111, 3118, 3119, 3133, 3141, 3142, 3153, 3153, 3802
Zero-point energy: 5.963 eV
Entropy at 298.15 K (vibrations below 60 cm^-1 counted as 60): 525.7 J/(mol K)
Rotational constants (GHz): 1.089, 0.682, 0.554